Geometry (computed, gas phase, Å, at the energy minimum):

**C=C(C)[SiH2]OCCCO, C6H14O2Si**

23
C=C(C)[SiH2]OCCCO
Si -0.594 -0.832 1.653
H 1.859 -2.334 0.378
H -1.061 -0.080 2.837
H 2.962 0.282 2.370
C -1.570 1.241 -1.558
H -1.514 2.306 -1.799
H -1.969 1.658 0.522
H -0.255 1.461 0.124
C -0.601 0.476 -2.445
H -1.022 -1.141 -1.494
O -0.811 -0.924 -2.407
H 1.367 0.595 3.244
H 1.546 -0.923 -0.606
H -0.966 -2.254 1.741
C 1.889 0.129 2.418
H -2.588 0.906 -1.762
H 3.027 -1.006 0.361
H 0.428 0.721 -2.152
C 1.964 -1.248 0.349
C 1.242 -0.607 1.504
H -0.725 0.778 -3.484
C -1.263 1.086 -0.083
O -1.347 -0.294 0.288

Rotational constants (GHz): 1.980, 0.823, 0.726

**CC(C)c1ccc(N(C)c2nc(NN)ns2)cn1, C11H16N6S**

34
CC(C)c1ccc(N(C)c2nc(NN)ns2)cn1
C 0.034 -2.103 0.805
H -0.487 -2.971 5.187
C -0.777 -2.392 4.311
S 1.338 0.330 -2.355
H 2.528 3.075 -5.053
H -0.026 3.632 -4.880
H 0.342 -3.131 0.675
N -0.415 -0.287 2.287
C -0.713 -0.016 -0.080
H -1.035 -1.384 4.629
C -0.022 -1.551 2.083
H -1.665 -2.850 3.875
C 1.621 -1.735 3.942
H -2.925 1.266 -0.300
H 1.907 2.395 -6.383
C -0.742 0.454 1.232
N -1.090 0.825 -1.154
H 2.457 -1.727 3.244
N -0.457 1.970 -3.097
C -0.218 1.085 -2.161
H 1.914 -2.305 4.824
H 1.419 -0.708 4.245
H -2.715 1.835 -1.971
N 1.755 3.134 -5.709
C -0.326 -1.335 -0.292
C 0.371 -2.341 3.306
C 0.626 1.993 -3.936
H -1.933 2.703 -0.649
C -2.233 1.716 -1.006
H -0.319 -1.748 -1.291
N 1.667 1.226 -3.721
H 0.601 -3.358 2.980
H -1.047 1.474 1.435
N 0.564 2.830 -5.020

Rotational constants (GHz): 1.145, 0.161, 0.150